(SiC)3 clusters by shape (±0.4 kcal/mol), computed:

shape,neighbours per atom,length × width × height (Å),energy above the lowest (kcal/mol)
chain,1.7,8.5 × 0.0 × 0.0,132.6
irregular,3.3,2.7 × 2.5 × 1.6,0.0

Lowest (Å):
Si 1.303 1.200 -0.764
C -0.372 -0.491 0.870
C 0.158 -0.265 -0.780
Si -1.339 -1.328 -0.491
Si -1.148 1.170 -0.141
C 0.581 0.421 0.772